Geometry and vibrations (calculated, isolated molecules, Å, at the energy minimum)

C=C(/N=C/[C@H]1NC[C@@H]2OCC[C@@H]12)n1ncnn1, C10H14N6O:

31
C=C(/N=C/[C@H]1NC[C@@H]2OCC[C@@H]12)n1ncnn1
C -2.339 -0.371 1.290
C 1.359 -0.511 0.989
C 1.621 1.143 -1.206
C 1.911 -2.390 -0.448
H -3.160 -2.230 1.728
C -3.356 -1.180 1.583
C -2.728 2.923 0.362
N -3.315 1.728 2.015
N -1.035 -0.842 1.142
N 1.504 -1.983 0.925
H -2.621 3.778 -0.279
O 2.129 -0.858 -2.487
H 0.555 1.369 -1.163
H -0.169 1.043 1.282
H 2.180 2.046 -0.973
N -2.597 1.031 1.141
H 1.235 0.809 -3.349
H -4.355 -0.794 1.699
H 0.606 -2.393 1.146
C -0.049 -0.034 1.152
C 2.000 0.576 -2.607
H 0.429 -1.155 -1.355
N -3.405 2.938 1.530
H 2.957 0.957 -2.958
H 1.926 -0.108 1.833
C 1.524 -1.175 -1.256
H 2.988 -2.557 -0.497
N -2.205 1.739 0.086
H 3.048 -0.135 -0.255
C 1.961 -0.056 -0.342
H 1.400 -3.307 -0.728

Harmonic vibrations (cm^-1): 20, 39, 41, 70, 101, 121, 158, 183, 210, 229, 258, 274, 356, 385, 436, 492, 536, 585, 625, 637, 686, 693, 704, 718, 753, 766, 782, 839, 850, 898, 920, 932, 939, 965, 983, 996, 1000, 1006, 1014, 1034, 1067, 1103, 1138, 1153, 1156, 1173, 1174, 1184, 1198, 1222, 1232, 1245, 1262, 1274, 1295, 1301, 1316, 1327, 1353, 1369, 1374, 1391, 1401, 1405, 1427, 1432, 1483, 1487, 1508, 1523, 1531, 1693, 1697, 2964, 3018, 3041, 3050, 3053, 3062, 3080, 3101, 3122, 3125, 3185, 3293, 3295, 3538
Zero-point energy: 664 kJ/mol
Entropy at 298.15 K (vibrations below 60 cm^-1 counted as 60): 507.2 J/(mol K)
Rotational constants (GHz): 0.884, 0.292, 0.244

C=C(/N=C/[C@H]1S[C@H]2CCCCC[C@@H]2c2ccncc21)[C@@]1(OC)CN1, C19H25N3OS:

49
C=C(/N=C/[C@H]1S[C@H]2CCCCC[C@@H]2c2ccncc21)[C@@]1(OC)CN1
C 1.038 0.982 -1.977
H 0.388 1.194 2.408
H -1.434 -0.288 1.910
H -2.015 -1.805 2.527
S 2.527 1.120 0.411
C 1.527 -1.754 -0.399
C 1.579 -3.140 -0.510
C -3.696 3.514 -1.715
H 1.039 0.121 4.795
H -3.511 -0.184 -1.165
C -1.114 -1.202 2.416
H 0.100 3.048 -3.633
N 0.077 1.575 -1.401
H 2.408 -4.798 -1.593
O -3.439 2.209 -2.219
H 2.575 -0.834 1.795
H 1.009 0.764 -3.051
H -1.750 3.085 -3.826
C -0.878 2.748 -3.288
H -1.500 1.473 0.201
H -4.558 3.887 -2.260
C -0.585 -0.869 3.811
H 2.018 1.243 3.030
H -2.845 4.177 -1.882
H 0.087 -0.304 0.178
C 0.756 -1.014 0.672
N -2.439 1.410 -0.183
H -3.917 3.469 -0.649
C 2.297 -1.020 -1.309
C -2.344 1.615 -1.624
C -0.121 -1.942 1.518
H -1.689 -0.435 -1.141
C 2.277 0.484 -1.268
N 3.105 -3.028 -2.365
C 1.769 -0.171 1.466
H 0.496 -2.624 2.110
C 1.232 0.563 2.695
C 0.862 -0.378 3.842
H -1.234 -0.111 4.254
H -0.685 -2.564 0.820
C 2.367 -3.721 -1.498
C -2.525 0.251 -1.092
H 1.544 -1.232 3.822
H 3.133 0.849 -1.841
H 3.668 -1.139 -2.954
C -1.015 2.002 -2.188
H 1.022 -3.777 0.160
H -0.666 -1.753 4.448
C 3.059 -1.699 -2.253

Harmonic vibrations (cm^-1): 18, 34, 48, 59, 69, 85, 106, 128, 140, 143, 161, 174, 185, 210, 245, 256, 269, 274, 298, 308, 326, 335, 347, 360, 371, 380, 426, 438, 474, 482, 491, 529, 563, 572, 619, 637, 657, 689, 721, 734, 750, 754, 776, 794, 798, 831, 850, 870, 882, 890, 892, 906, 937, 944, 946, 962, 972, 982, 984, 990, 995, 1019, 1040, 1048, 1059, 1066, 1081, 1111, 1113, 1128, 1141, 1146, 1176, 1183, 1186, 1188, 1202, 1214, 1230, 1236, 1239, 1251, 1266, 1273, 1286, 1287, 1297, 1306, 1322, 1339, 1346, 1350, 1363, 1370, 1379, 1388, 1393, 1395, 1399, 1407, 1433, 1444, 1475, 1486, 1492, 1495, 1499, 1503, 1509, 1513, 1525, 1526, 1606, 1637, 1671, 1705, 3018, 3021, 3022, 3028, 3030, 3030, 3033, 3039, 3046, 3047, 3066, 3069, 3075, 3080, 3088, 3106, 3123, 3151, 3153, 3165, 3175, 3213, 3228, 3266, 3482
Zero-point energy: 1092 kJ/mol
Entropy at 298.15 K (vibrations below 60 cm^-1 counted as 60): 645.0 J/(mol K)
Rotational constants (GHz): 0.279, 0.181, 0.143

C=C(NC(=O)[C@H](Br)Cc1ncc(C(=O)OC)nc1F)OCC, C13H15BrFN3O4:

37
C=C(NC(=O)[C@H](Br)Cc1ncc(C(=O)OC)nc1F)OCC
O -2.815 -0.557 0.045
C 4.764 -3.618 0.824
C -3.543 2.251 -0.157
H -5.199 4.194 0.475
C -0.100 -1.088 -0.632
H -4.725 0.537 -0.266
C 1.188 -1.748 -0.239
C 6.830 -4.460 0.190
H -5.618 2.165 -0.434
C 2.173 -2.085 -1.179
H 7.397 -4.554 -0.727
H 6.631 -5.435 0.626
H -3.556 6.069 0.657
H -0.497 -0.474 1.386
N 3.301 -2.666 -0.896
H -1.520 2.315 0.113
O 4.983 -3.921 1.971
C -2.002 0.345 0.127
O -3.339 3.591 -0.166
F 1.953 -1.798 -2.460
C -4.036 5.845 -0.293
H -4.893 6.505 -0.413
C -0.549 -0.053 0.385
C -4.492 4.409 -0.330
N -2.285 1.663 0.031
C -4.706 1.610 -0.296
Br 0.734 1.423 0.416
H 7.359 -3.845 0.913
O 5.600 -3.827 -0.187
H -0.008 -0.638 -1.618
H -4.971 4.166 -1.281
C 2.546 -2.643 1.360
H 2.720 -2.883 2.398
N 1.397 -2.040 1.038
H -0.889 -1.843 -0.681
H -3.330 6.043 -1.096
C 3.495 -2.953 0.398

Harmonic vibrations (cm^-1): 6, 10, 20, 37, 42, 59, 68, 79, 91, 115, 133, 135, 139, 158, 159, 186, 225, 256, 258, 271, 305, 317, 328, 358, 378, 399, 424, 445, 474, 510, 556, 584, 596, 610, 633, 651, 656, 695, 728, 754, 771, 802, 811, 816, 842, 851, 893, 942, 964, 970, 983, 998, 1016, 1034, 1077, 1126, 1145, 1154, 1178, 1186, 1193, 1209, 1215, 1234, 1253, 1267, 1281, 1298, 1311, 1329, 1369, 1388, 1404, 1428, 1434, 1442, 1476, 1477, 1495, 1498, 1505, 1507, 1510, 1533, 1578, 1593, 1628, 1708, 1744, 1779, 3029, 3055, 3055, 3068, 3073, 3118, 3131, 3136, 3142, 3152, 3188, 3210, 3223, 3318, 3593
Zero-point energy: 736 kJ/mol
Entropy at 298.15 K (vibrations below 60 cm^-1 counted as 60): 672.6 J/(mol K)
Rotational constants (GHz): 0.692, 0.079, 0.077

C=C(NC(=O)[C@H]1CC[C@H](OC)c2ccccc21)S(N)(=O)=O, C14H18N2O4S:

39
C=C(NC(=O)[C@H]1CC[C@H](OC)c2ccccc21)S(N)(=O)=O
H 1.914 -2.724 -0.924
C -3.950 0.530 0.671
O 2.545 1.521 -0.165
C 2.464 2.425 -1.251
H 2.151 0.138 4.378
O -1.372 -1.101 -1.899
H 1.437 2.769 -1.395
O -1.260 2.066 -1.352
C 0.423 -1.957 2.355
H -4.083 -0.182 1.473
C 1.254 -1.906 -1.211
N -2.974 1.037 -2.792
H 1.976 -0.169 -2.293
H -1.407 -0.339 1.145
H 2.572 1.252 2.197
C 2.061 -0.593 -1.293
H 3.117 -0.787 -1.108
S -2.647 1.735 -1.367
C 1.732 -0.274 3.471
H 0.652 0.879 -0.587
C 0.125 -1.855 -0.171
C 0.657 -1.332 1.134
C -1.060 -1.057 -0.719
H 2.823 1.975 -2.179
C 1.618 0.463 -0.269
O -3.661 2.715 -1.156
C -2.853 0.500 -0.082
H -4.700 1.286 0.501
C 0.957 -1.427 3.526
H -3.967 0.925 -2.933
N -1.764 -0.347 0.202
H 3.100 3.270 -1.002
H -0.170 -2.863 2.388
C 1.433 -0.167 1.083
H -0.267 -2.866 -0.027
C 1.972 0.356 2.252
H 0.821 -2.155 -2.177
H 0.775 -1.915 4.473
H -2.444 0.175 -2.899

Harmonic vibrations (cm^-1): 22, 31, 49, 66, 70, 81, 87, 118, 129, 159, 187, 213, 223, 238, 263, 275, 326, 346, 351, 368, 398, 418, 440, 453, 459, 477, 502, 505, 524, 537, 592, 598, 621, 637, 648, 665, 732, 746, 766, 769, 782, 809, 866, 877, 896, 902, 926, 950, 961, 972, 1003, 1007, 1013, 1034, 1053, 1087, 1112, 1125, 1137, 1160, 1174, 1187, 1188, 1198, 1206, 1227, 1231, 1241, 1258, 1275, 1298, 1309, 1331, 1342, 1359, 1369, 1381, 1408, 1424, 1428, 1484, 1490, 1493, 1504, 1510, 1522, 1526, 1528, 1602, 1628, 1655, 1677, 1734, 2994, 3013, 3041, 3055, 3073, 3078, 3104, 3128, 3141, 3163, 3167, 3186, 3202, 3220, 3272, 3459, 3585, 3617
Zero-point energy: 828 kJ/mol
Entropy at 298.15 K (vibrations below 60 cm^-1 counted as 60): 606.6 J/(mol K)
Rotational constants (GHz): 0.433, 0.223, 0.199

C=C(NC(=O)[C@H]1CC[C@@H](OC)c2ccccc21)S(N)(=O)=O, C14H18N2O4S:

39
C=C(NC(=O)[C@H]1CC[C@@H](OC)c2ccccc21)S(N)(=O)=O
H -0.638 -3.275 2.462
S 2.937 1.211 0.532
O 2.012 2.083 1.185
C -2.350 2.750 0.845
H -2.669 3.782 0.882
H -2.415 2.475 2.975
H 0.500 1.384 -0.358
C -2.071 2.153 -0.375
C -0.742 -1.937 -0.634
H 1.037 -2.783 2.793
C -1.804 0.692 1.959
O -0.000 -1.481 1.649
H 3.326 -0.960 0.816
C 0.209 0.407 -2.134
N 2.719 -0.252 1.201
N 0.968 1.019 -1.175
H 2.869 0.873 -3.171
H -2.168 2.722 -1.291
H 4.275 1.020 -1.941
C 2.361 1.079 -1.144
C -1.648 0.824 -0.445
C -1.542 -1.289 -1.756
H -0.890 -3.016 -0.640
H -1.933 -1.947 1.161
H -1.686 0.118 2.868
H 1.749 -0.538 1.320
O 0.660 -0.018 -3.178
H -1.260 -1.719 -2.716
C 0.259 -2.818 2.036
O 4.336 1.459 0.498
C -2.210 2.016 2.019
C -1.099 -1.369 0.740
C -1.270 0.216 -1.768
H -1.840 0.689 -2.569
C -1.516 0.085 0.735
H 0.602 -3.426 1.196
H 0.324 -1.761 -0.806
H -2.611 -1.453 -1.609
C 3.220 0.984 -2.159

Harmonic vibrations (cm^-1): 32, 46, 60, 61, 80, 92, 101, 113, 146, 176, 203, 224, 233, 254, 278, 305, 318, 326, 359, 374, 387, 424, 432, 462, 469, 491, 500, 507, 545, 569, 594, 612, 636, 639, 665, 675, 738, 752, 753, 771, 795, 817, 838, 890, 900, 905, 926, 935, 957, 975, 982, 1002, 1006, 1042, 1058, 1090, 1098, 1119, 1128, 1144, 1175, 1180, 1182, 1189, 1200, 1224, 1234, 1239, 1250, 1257, 1282, 1295, 1332, 1351, 1362, 1377, 1390, 1393, 1412, 1434, 1478, 1488, 1493, 1499, 1508, 1520, 1531, 1550, 1618, 1629, 1654, 1689, 1748, 2974, 3010, 3034, 3049, 3071, 3074, 3093, 3116, 3140, 3173, 3182, 3186, 3198, 3210, 3291, 3418, 3563, 3621
Zero-point energy: 829 kJ/mol
Entropy at 298.15 K (vibrations below 60 cm^-1 counted as 60): 597.9 J/(mol K)
Rotational constants (GHz): 0.372, 0.254, 0.244

C=C(NC(=O)N[C@H]1CN[C@H]2CCS[C@H]3SCC[C@@]321)c1cccnc1, C17H22N4OS2:

46
C=C(NC(=O)N[C@H]1CN[C@H]2CCS[C@H]3SCC[C@@]321)c1cccnc1
H 3.543 -2.163 -2.214
C -3.279 0.811 -0.893
C 2.577 -1.549 0.228
C 3.362 -0.427 -0.049
C 3.046 -1.158 2.541
O -1.525 -2.922 -0.145
H -2.168 3.054 0.126
C -1.826 0.967 -0.421
S 0.688 1.231 -1.714
C 2.533 -2.503 -2.047
N -0.348 -1.012 0.279
H -1.452 1.996 -2.231
H -2.159 -0.124 2.651
H -3.337 -1.326 -1.354
C 2.410 -1.907 1.564
N 0.694 -2.918 -0.579
H 0.151 3.542 -1.405
H -3.964 0.622 -0.064
C -1.105 1.069 -1.764
C -1.534 -0.232 0.540
C -1.530 0.418 1.948
H -4.103 -0.302 -2.584
C 0.624 2.782 -0.780
H 0.448 1.870 1.135
H -2.351 -0.945 0.473
C -1.575 2.201 0.466
H 1.659 3.076 -0.615
H -3.006 1.821 1.861
C 1.931 -2.306 -0.866
H -0.053 3.545 1.113
H 3.474 -0.095 -1.074
C -0.477 -2.298 -0.155
C -3.285 -0.370 -1.872
N -1.995 1.803 1.813
H -3.605 1.722 -1.401
H 2.032 -3.036 -2.843
H -0.514 0.405 2.343
H 0.482 -3.754 -1.098
C -0.097 2.612 0.549
H 1.789 -2.754 1.821
H 2.946 -1.406 3.588
N 3.979 0.304 0.880
H 4.324 0.538 2.893
H 0.469 -0.500 -0.018
C 3.818 -0.069 2.153
S -1.692 -0.311 -2.780

Harmonic vibrations (cm^-1): 13, 24, 43, 52, 65, 80, 104, 118, 139, 152, 195, 219, 225, 238, 246, 266, 297, 308, 317, 346, 365, 385, 410, 413, 423, 448, 476, 504, 513, 544, 561, 591, 610, 613, 629, 638, 673, 688, 695, 715, 729, 741, 767, 771, 789, 817, 823, 835, 850, 864, 877, 898, 927, 951, 953, 962, 980, 982, 989, 998, 1008, 1022, 1040, 1041, 1053, 1058, 1079, 1104, 1116, 1126, 1130, 1135, 1156, 1166, 1184, 1208, 1217, 1219, 1240, 1248, 1257, 1267, 1296, 1308, 1311, 1321, 1324, 1327, 1339, 1354, 1356, 1370, 1375, 1394, 1396, 1410, 1451, 1459, 1471, 1472, 1484, 1493, 1507, 1511, 1518, 1574, 1610, 1636, 1677, 1749, 3004, 3035, 3039, 3044, 3045, 3058, 3073, 3086, 3093, 3111, 3112, 3127, 3134, 3163, 3172, 3176, 3194, 3209, 3260, 3523, 3553, 3623
Zero-point energy: 1000 kJ/mol
Entropy at 298.15 K (vibrations below 60 cm^-1 counted as 60): 627.0 J/(mol K)
Rotational constants (GHz): 0.315, 0.199, 0.174